# Conformers, computed (gas phase, atoms numbered as in the SMILES, hydrogens last, ±0.4 kJ/mol)

## C#CC/C=C\[C@H](C=O)C(C)=O

conformer: shape, ΔE (kJ/mol)
1: C2-C3-C4-C5 -114°; C4-C5-C6-C7 -172°; C5-C6-C7-O8 -11°; C5-C6-C9-C10 31°, 0.0
2: C2-C3-C4-C5 -109°; C4-C5-C6-C7 -84°; C5-C6-C7-O8 117°; C5-C6-C9-C10 -141°, 0.1
3: C2-C3-C4-C5 -88°; C4-C5-C6-C7 -118°; C5-C6-C7-O8 112°; C5-C6-C9-C10 -103°, 0.2
4: C2-C3-C4-C5 126°; C4-C5-C6-C7 -76°; C5-C6-C7-O8 129°; C5-C6-C9-C10 -152°, 1.4
5: C2-C3-C4-C5 119°; C4-C5-C6-C7 -158°; C5-C6-C7-O8 -22°; C5-C6-C9-C10 44°, 2.7

## C#CC/C=C/[C@H](C=O)C(F)F

1: C2-C3-C4-C5 -2°; C4-C5-C6-C7 -116°; C5-C6-C7-O8 -98°; C5-C6-C9-F10 -58°, 0.0
2: C2-C3-C4-C5 1°; C4-C5-C6-C7 25°; C5-C6-C7-O8 -103°; C5-C6-C9-F10 -53°, 0.3
3: C2-C3-C4-C5 1°; C4-C5-C6-C7 31°; C5-C6-C7-O8 -134°; C5-C6-C9-F10 54°, 3.5
4: C2-C3-C4-C5 123°; C4-C5-C6-C7 -108°; C5-C6-C7-O8 -134°; C5-C6-C9-F10 51°, 4.0
5: C2-C3-C4-C5 -124°; C4-C5-C6-C7 -130°; C5-C6-C7-O8 6°; C5-C6-C9-F10 -175°, 5.3

## C#CC/C=C\[C@H](C=O)C(F)F

1: C2-C3-C4-C5 -75°; C4-C5-C6-C7 -138°; C5-C6-C7-O8 12°; C5-C6-C9-F10 -175°, 0.0
2: C2-C3-C4-C5 98°; C4-C5-C6-C7 -118°; C5-C6-C7-O8 -96°; C5-C6-C9-F10 -59°, 0.3
3: C2-C3-C4-C5 -84°; C4-C5-C6-C7 -143°; C5-C6-C7-O8 11°; C5-C6-C9-F10 68°, 0.3
4: C2-C3-C4-C5 -114°; C4-C5-C6-C7 -79°; C5-C6-C7-O8 117°; C5-C6-C9-F10 61°, 1.9
5: C2-C3-C4-C5 -126°; C4-C5-C6-C7 -91°; C5-C6-C7-O8 -133°; C5-C6-C9-F10 50°, 2.4